## Deprotonation enthalpies of C=CSC(C=C)C=O, calculated (isolated molecules, 298.15 K, ±0.5 kcal/mol)

| ion formed | atom | deprotonation enthalpy (kcal/mol) |
| --- | --- | --- |
| C=CS[C-](C=C)C=O | C | 335.7 |